Calculated isomers (isolated molecules, 298.15 K)

C18H21N3O2 (±1 kcal/mol)

isomer,relative enthalpy (kcal/mol)
C=Cc1ccc(C)c(/C=C\c2ncc(C)[nH]2)c1[C@H](C)C[N+](=O)[O-],46.5
C[C@H]1C[C@H](/C=C/c2ccon2)[C@@H]2[C@H]1NC[C@H]2/C=C\c1ncco1,40.4
COC(=O)C1([C@H](CCc2cc[nH]c2)/N=N/c2ccccc2)CC1,22.9
COc1occc1CNc1ccccc1CCCc1ncc[nH]1,0.0

C12H11NO4 (±0.3 kcal/mol)

isomer,relative enthalpy (kcal/mol)
O=C(/C=C\[C@H]1CO1)Cc1ccc([N+](=O)[O-])cc1,1.2
O=C(/C=C/[C@H]1CO1)Cc1ccc([N+](=O)[O-])cc1,0.0

C7H13N (±0.4 kcal/mol)

isomer,relative enthalpy (kcal/mol)
C#C[C@H](CN)CCC,42.6
C/N=C/CC1CCC1,34.3
CC/C(=N\C)C1CC1,34.2
C/N=C(\C)C1CCC1,32.0
C=CC/C(CC)=N\C,28.7
C=C(C)/C(CC)=N/C,24.5
CC[C@H](C#N)C(C)C,1.4
C[C@H](C#N)C(C)(C)C,0.0

C9H15NO (±0.2 kcal/mol)

isomer,relative enthalpy (kcal/mol)
O=C[C@H]1CCC[C@@H]2NCC[C@@H]12,2.9
O=C[C@H]1CCC[C@H]2NCC[C@@H]12,1.5
O=C[C@H]1CCC[C@H]2NCC[C@H]12,1.3
O=C[C@H]1CCC[C@@H]2NCC[C@H]12,0.0

C13H17N (±0.2 kcal/mol)

isomer,relative enthalpy (kcal/mol)
CN(C)/C=C\C=C/Cc1ccccc1,5.5
CN(C)/C=C\C=C\Cc1ccccc1,3.9
CN(C)/C=C/C=C\Cc1ccccc1,0.6
CN(C)/C=C/C=C/Cc1ccccc1,0.0

C12H10N2O3S (±0.3 kcal/mol)

isomer,relative enthalpy (kcal/mol)
O=[N+]([O-])c1ccc(/C(Cc2cccs2)=N\O)cc1,1.8
O=[N+]([O-])c1ccc(/C(Cc2cccs2)=N/O)cc1,0.0